# Enthalpies of isomers, computed (gas phase, 298.15 K)

## C13H16O2 (±0.011 eV)

| isomer | enthalpy above the lowest of these (eV) |
| --- | --- |
| O=C1[C@@H](c2ccco2)CC[C@@H]1C1CCC1 | 0.000 |
| O=C1[C@H](C2CCC2)CC[C@@H]1c1ccco1 | 0.005 |

## C6H9NO (±0.008 eV)

| isomer | enthalpy above the lowest of these (eV) |
| --- | --- |
| CC#CC/C(O)=N/C | 0.000 |
| CC#CC/C(O)=N\C | 0.028 |

## C9H10N2O2S (±0.03 eV)

| isomer | enthalpy above the lowest of these (eV) |
| --- | --- |
| O=C(O)CNC(=S)Nc1ccccc1 | 0.000 |
| N#CCNS(=O)(=O)Cc1ccccc1 | 1.346 |
| N#CCS(=O)(=O)NCc1ccccc1 | 1.396 |
| CC(=O)ONC(=S)Nc1ccccc1 | 1.855 |

## C6H14N2O3S (±0.01 eV)

| isomer | enthalpy above the lowest of these (eV) |
| --- | --- |
| C[S@@](=O)[C@@H](N)C(=O)NCCCO | 0.000 |
| C[S@@](=O)[C@H](N)C(=O)NCCCO | 0.024 |

## C12H13FO2 (±0.011 eV)

| isomer | enthalpy above the lowest of these (eV) |
| --- | --- |
| CC/C=C/C(=O)OCc1ccc(F)cc1 | 0.000 |
| CC/C=C\C(=O)OCc1ccc(F)cc1 | 0.090 |

## C9H9NOS (±0.01 eV)

| isomer | enthalpy above the lowest of these (eV) |
| --- | --- |
| N#CC/C=C\OCc1cccs1 | 0.000 |
| N#CC/C=C/OCc1cccs1 | 0.017 |

## C11H19NO (±0.01 eV)

| isomer | enthalpy above the lowest of these (eV) |
| --- | --- |
| C1C[C@@H]2[C@H](CC[C@@H]3CNC[C@H]32)CO1 | 0.000 |
| C1C[C@@H]2[C@H](CC[C@@H]3CNC[C@@H]32)CO1 | 0.012 |
| C1C[C@@H]2[C@@H](CC[C@H]3CNC[C@H]32)CO1 | 0.060 |
| C1C[C@@H]2[C@@H](CC[C@@H]3CNC[C@H]32)CO1 | 0.334 |

## C9H16O2S (±0.01 eV)

| isomer | enthalpy above the lowest of these (eV) |
| --- | --- |
| C=C[C@@H]1CCCC[C@H]1S(C)(=O)=O | 0.000 |
| C=C[C@@H]1CCCC[C@@H]1S(C)(=O)=O | 0.029 |